**Bond lengths and angles, computed (isolated molecules, atoms numbered as in the SMILES, hydrogens last)**

**O=C(Oc1ccccn1)[C@H]1CCOC1**

| bond | length (Å) |
| --- | --- |
| O1=C2 | 1.199 |
| C2-O3 | 1.361 |
| O3-C4 | 1.388 |
| C4:C5 | 1.390 |
| C5:C6 | 1.383 |
| C6:C7 | 1.392 |
| C7:C8 | 1.385 |
| C8:N9 | 1.341 |
| C2-C10 | 1.508 |
| C10-C11 | 1.526 |
| C11-C12 | 1.539 |
| C12-O13 | 1.432 |
| O13-C14 | 1.414 |
| N9:C4 | 1.313 |
| C14-C10 | 1.528 |
| C5-H15 | 1.079 |
| C6-H16 | 1.080 |
| C7-H17 | 1.079 |
| C8-H18 | 1.082 |
| C10-H19 | 1.089 |
| C11-H20 | 1.086 |
| C11-H21 | 1.088 |
| C12-H22 | 1.087 |
| C12-H23 | 1.091 |
| C14-H24 | 1.096 |
| C14-H25 | 1.086 |

| angle | value (degrees) |
| --- | --- |
| O1-C2-O3 | 123.7 |
| O1-C2-C10 | 126.3 |
| O3-C2-C10 | 110.0 |
| C2-O3-C4 | 116.8 |
| O3-C4-C5 | 119.4 |
| O3-C4-N9 | 115.0 |
| C5-C4-N9 | 125.5 |
| C4-C5-C6 | 117.2 |
| C5-C6-C7 | 118.9 |
| C6-C7-C8 | 118.4 |
| C7-C8-N9 | 123.4 |
| C8-N9-C4 | 116.6 |
| C2-C10-C11 | 111.2 |
| C2-C10-C14 | 109.8 |

**O=C(Oc1ccccn1)[C@H]1CO[C@H]2CCCCC[C@@H]21**

| bond | length (Å) |
| --- | --- |
| O1=C2 | 1.198 |
| C2-O3 | 1.365 |
| O3-C4 | 1.385 |
| C4:C5 | 1.392 |
| C5:C6 | 1.384 |
| C6:C7 | 1.392 |
| C7:C8 | 1.385 |
| C8:N9 | 1.339 |
| C2-C10 | 1.505 |
| C10-C11 | 1.531 |
| C11-O12 | 1.416 |
| O12-C13 | 1.420 |
| C13-C14 | 1.516 |
| C14-C15 | 1.531 |
| C15-C16 | 1.533 |
| C16-C17 | 1.530 |
| C17-C18 | 1.525 |
| C18-C19 | 1.522 |
| N9:C4 | 1.315 |
| C19-C10 | 1.552 |
| C19-C13 | 1.532 |
| C5-H20 | 1.078 |
| C6-H21 | 1.080 |
| C7-H22 | 1.080 |
| C8-H23 | 1.081 |
| C10-H24 | 1.091 |
| C11-H25 | 1.095 |
| C11-H26 | 1.086 |
| C13-H27 | 1.101 |
| C14-H28 | 1.091 |
| C14-H29 | 1.091 |
| C15-H30 | 1.090 |
| C15-H31 | 1.093 |
| C16-H32 | 1.091 |
| C16-H33 | 1.094 |
| C17-H34 | 1.094 |
| C17-H35 | 1.092 |
| C18-H36 | 1.096 |
| C18-H37 | 1.092 |
| C19-H38 | 1.094 |

| angle | value (degrees) |
| --- | --- |
| O1-C2-O3 | 124.0 |
| O1-C2-C10 | 127.1 |
| O3-C2-C10 | 108.9 |
| C2-O3-C4 | 119.2 |
| O3-C4-C5 | 121.1 |
| O3-C4-N9 | 113.6 |
| C5-C4-N9 | 125.1 |
| C4-C5-C6 | 117.1 |
| C5-C6-C7 | 119.2 |
| C6-C7-C8 | 118.3 |
| C7-C8-N9 | 123.4 |
| C8-N9-C4 | 116.9 |
| C2-C10-C11 | 113.1 |
| C2-C10-C19 | 111.3 |

**O=C(Oc1ccccn1)[C@H]1CO[C@@H]2CCCCC[C@H]21**

| bond | length (Å) |
| --- | --- |
| O1=C2 | 1.199 |
| C2-O3 | 1.368 |
| O3-C4 | 1.387 |
| C4:C5 | 1.387 |
| C5:C6 | 1.386 |
| C6:C7 | 1.391 |
| C7:C8 | 1.387 |
| C8:N9 | 1.338 |
| C2-C10 | 1.499 |
| C10-C11 | 1.529 |
| C11-O12 | 1.414 |
| O12-C13 | 1.421 |
| C13-C14 | 1.513 |
| C14-C15 | 1.533 |
| C15-C16 | 1.533 |
| C16-C17 | 1.531 |
| C17-C18 | 1.528 |
| C18-C19 | 1.526 |
| N9:C4 | 1.316 |
| C19-C10 | 1.564 |
| C19-C13 | 1.539 |
| C5-H20 | 1.079 |
| C6-H21 | 1.081 |
| C7-H22 | 1.079 |
| C8-H23 | 1.081 |
| C10-H24 | 1.088 |
| C11-H25 | 1.087 |
| C11-H26 | 1.094 |
| C13-H27 | 1.099 |
| C14-H28 | 1.091 |
| C14-H29 | 1.091 |
| C15-H30 | 1.093 |
| C15-H31 | 1.091 |
| C16-H32 | 1.091 |
| C16-H33 | 1.094 |
| C17-H34 | 1.094 |
| C17-H35 | 1.092 |
| C18-H36 | 1.094 |
| C18-H37 | 1.092 |
| C19-H38 | 1.092 |

| angle | value (degrees) |
| --- | --- |
| O1-C2-O3 | 122.9 |
| O1-C2-C10 | 126.8 |
| O3-C2-C10 | 110.2 |
| C2-O3-C4 | 115.5 |
| O3-C4-C5 | 118.8 |
| O3-C4-N9 | 115.8 |
| C5-C4-N9 | 125.4 |
| C4-C5-C6 | 117.2 |
| C5-C6-C7 | 118.9 |
| C6-C7-C8 | 118.4 |
| C7-C8-N9 | 123.4 |
| C8-N9-C4 | 116.7 |
| C2-C10-C11 | 113.4 |
| C2-C10-C19 | 112.6 |

**O=C(Oc1ccccn1)c1ccccc1**

| bond | length (Å) |
| --- | --- |
| O1=C2 | 1.202 |
| C2-O3 | 1.360 |
| O3-C4 | 1.385 |
| C4:C5 | 1.391 |
| C5:C6 | 1.384 |
| C6:C7 | 1.392 |
| C7:C8 | 1.385 |
| C8:N9 | 1.339 |
| C2-C10 | 1.483 |
| C10:C11 | 1.394 |
| C11:C12 | 1.387 |
| C12:C13 | 1.392 |
| C13:C14 | 1.391 |
| C14:C15 | 1.389 |
| N9:C4 | 1.315 |
| C15:C10 | 1.394 |
| C5-H16 | 1.078 |
| C6-H17 | 1.080 |
| C7-H18 | 1.079 |
| C8-H19 | 1.081 |
| C11-H20 | 1.080 |
| C12-H21 | 1.080 |
| C13-H22 | 1.081 |
| C14-H23 | 1.080 |
| C15-H24 | 1.079 |

| angle | value (degrees) |
| --- | --- |
| O1-C2-O3 | 123.8 |
| O1-C2-C10 | 124.9 |
| O3-C2-C10 | 111.4 |
| C2-O3-C4 | 118.4 |
| O3-C4-C5 | 120.8 |
| O3-C4-N9 | 113.9 |
| C5-C4-N9 | 125.2 |
| C4-C5-C6 | 117.1 |
| C5-C6-C7 | 119.1 |
| C6-C7-C8 | 118.3 |
| C7-C8-N9 | 123.4 |
| C8-N9-C4 | 116.8 |
| C2-C10-C11 | 117.6 |
| C2-C10-C15 | 122.1 |